## Conformers, calculated (isolated molecules, atoms numbered as in the SMILES, hydrogens last, machine-learned potential, ±0.4 kJ/mol)

### C[C@H](CCN)CC(N)=O

conformer	shape	ΔE (kJ/mol)
1	C1-C2-C3-C4 91°; C2-C3-C4-N5 71°; C3-C4-N5-H18 -163°; C1-C2-C6-C7 -171°; C2-C6-C7-N8 21°; hydrogen bond N8-H···N5 2.22 Å	0.00
2	C1-C2-C3-C4 63°; C2-C3-C4-N5 53°; C3-C4-N5-H18 54°; C1-C2-C6-C7 -171°; C2-C6-C7-N8 -150°	6.33

### C[C@H](CCN)CN(C)C

conformer	shape	ΔE (kJ/mol)
1	C1-C2-C3-C4 80°; C2-C3-C4-N5 67°; C3-C4-N5-H18 68°; C1-C2-C6-N7 -180°; C2-C6-N7-C8 64°	0.00
2	C1-C2-C3-C4 76°; C2-C3-C4-N5 67°; C3-C4-N5-H18 67°; C1-C2-C6-N7 -178°; C2-C6-N7-C8 -171°	0.19
3	C1-C2-C3-C4 62°; C2-C3-C4-N5 58°; C3-C4-N5-H18 63°; C1-C2-C6-N7 -56°; C2-C6-N7-C8 -66°	1.97
4	C1-C2-C3-C4 66°; C2-C3-C4-N5 178°; C3-C4-N5-H18 -180°; C1-C2-C6-N7 -179°; C2-C6-N7-C8 68°	2.66
5	C1-C2-C3-C4 64°; C2-C3-C4-N5 176°; C3-C4-N5-H18 -56°; C1-C2-C6-N7 -56°; C2-C6-N7-C8 170°	2.95

### C[C@H](CCN)C[N+](=O)[O-]

conformer	shape	ΔE (kJ/mol)
1	C1-C2-C3-C4 -48°; C2-C3-C4-N5 -58°; C3-C4-N5-H18 -174°; C1-C2-C6-N7 -179°; C2-C6-N7-O8 74°	0.00
2	C1-C2-C3-C4 162°; C2-C3-C4-N5 63°; C3-C4-N5-H18 55°; C1-C2-C6-N7 64°; C2-C6-N7-O8 -91°	1.96
3	C1-C2-C3-C4 59°; C2-C3-C4-N5 54°; C3-C4-N5-H18 179°; C1-C2-C6-N7 -178°; C2-C6-N7-O8 63°	2.10
4	C1-C2-C3-C4 174°; C2-C3-C4-N5 79°; C3-C4-N5-H18 -174°; C1-C2-C6-N7 -58°; C2-C6-N7-O8 117°	3.03
5	C1-C2-C3-C4 64°; C2-C3-C4-N5 59°; C3-C4-N5-H18 -175°; C1-C2-C6-N7 63°; C2-C6-N7-O8 -88°	4.51

### C[C@H](CCO)CC(=O)O

conformer	shape	ΔE (kJ/mol)
1	C1-C2-C3-C4 94°; C2-C3-C4-O5 60°; C3-C4-O5-H18 20°; C1-C2-C6-C7 -171°; C2-C6-C7-O8 4°; hydrogen bond O5-H···O8 2.13 Å	0.00
2	C1-C2-C3-C4 179°; C2-C3-C4-O5 74°; C3-C4-O5-H18 -170°; C1-C2-C6-C7 -156°; C2-C6-C7-O8 17°	1.55
3	C1-C2-C3-C4 173°; C2-C3-C4-O5 75°; C3-C4-O5-H18 176°; C1-C2-C6-C7 62°; C2-C6-C7-O8 -93°; hydrogen bond O9-H···O5 1.80 Å	4.26
4	C1-C2-C3-C4 -173°; C2-C3-C4-O5 -51°; C3-C4-O5-H18 -64°; C1-C2-C6-C7 65°; C2-C6-C7-O8 16°	5.69
5	C1-C2-C3-C4 61°; C2-C3-C4-O5 176°; C3-C4-O5-H18 -61°; C1-C2-C6-C7 -69°; C2-C6-C7-O8 -17°	6.26

### C[C@H](CCO)CC(N)=O

conformer	shape	ΔE (kJ/mol)
1	C1-C2-C3-C4 176°; C2-C3-C4-O5 -61°; C3-C4-O5-H18 78°; C1-C2-C6-C7 -159°; C2-C6-C7-N8 -158°; hydrogen bond O5-H···O9 1.94 Å	0.00
2	C1-C2-C3-C4 95°; C2-C3-C4-O5 63°; C3-C4-O5-H18 8°; C1-C2-C6-C7 -170°; C2-C6-C7-N8 -173°; hydrogen bond O5-H···O9 2.00 Å	8.13
3	C1-C2-C3-C4 169°; C2-C3-C4-O5 70°; C3-C4-O5-H18 -84°; C1-C2-C6-C7 -129°; C2-C6-C7-N8 116°; hydrogen bond O5-H···O9 1.83 Å	8.56
4	C1-C2-C3-C4 89°; C2-C3-C4-O5 66°; C3-C4-O5-H18 -177°; C1-C2-C6-C7 -172°; C2-C6-C7-N8 18°; hydrogen bond N8-H···O5 2.16 Å	10.61
5	C1-C2-C3-C4 -179°; C2-C3-C4-O5 -54°; C3-C4-O5-H18 -179°; C1-C2-C6-C7 65°; C2-C6-C7-N8 -105°	13.96